**Computed bond lengths and angles (isolated molecules, atoms numbered as in the SMILES, hydrogens last)**

N#C[C@H]1C[C@H]2CN[C@H](B(O)O)[C@H]2CCN1:

bond	length (Å)
N1#C2	1.156
C2-C3	1.473
C3-C4	1.541
C4-C5	1.522
C5-C6	1.530
C6-N7	1.460
N7-C8	1.472
C8-B9	1.579
B9-O10	1.361
B9-O11	1.359
C8-C12	1.549
C12-C13	1.522
C13-C14	1.530
C14-N15	1.457
N15-C3	1.454
C12-C5	1.558

angle	value (degrees)
N1-C2-C3	177.4
C2-C3-C4	108.9
C2-C3-N15	107.4
C4-C3-N15	117.2
C3-C4-C5	114.0
C4-C5-C6	111.3
C4-C5-C12	117.5
C6-C5-C12	104.2
C5-C6-N7	103.5
C6-N7-C8	104.7
N7-C8-B9	110.6
N7-C8-C12	102.6
B9-C8-C12	111.4
C8-B9-O10	120.3

N#C[C@H]1C[C@H]2CN[C@H](B(O)O)[C@@H]2CCN1:

bond	length (Å)
N1#C2	1.156
C2-C3	1.470
C3-C4	1.532
C4-C5	1.521
C5-C6	1.530
C6-N7	1.457
N7-C8	1.471
C8-B9	1.578
B9-O10	1.362
B9-O11	1.366
C8-C12	1.575
C12-C13	1.526
C13-C14	1.531
C14-N15	1.467
N15-C3	1.463
C12-C5	1.539

angle	value (degrees)
N1-C2-C3	179.8
C2-C3-C4	109.4
C2-C3-N15	108.7
C4-C3-N15	113.1
C3-C4-C5	113.3
C4-C5-C6	113.9
C4-C5-C12	112.9
C6-C5-C12	103.2
C5-C6-N7	105.8
C6-N7-C8	105.0
N7-C8-B9	112.0
N7-C8-C12	107.1
B9-C8-C12	114.5
C8-B9-O10	118.5

N#C[C@H]1C[C@H]2CN[C@@H](B(O)O)[C@H]2CCN1:

bond	length (Å)
N1#C2	1.156
C2-C3	1.473
C3-C4	1.541
C4-C5	1.525
C5-C6	1.556
C6-N7	1.466
N7-C8	1.474
C8-B9	1.579
B9-O10	1.361
B9-O11	1.361
C8-C12	1.543
C12-C13	1.529
C13-C14	1.531
C14-N15	1.455
N15-C3	1.453
C12-C5	1.556

angle	value (degrees)
N1-C2-C3	177.4
C2-C3-C4	109.1
C2-C3-N15	107.7
C4-C3-N15	116.3
C3-C4-C5	114.7
C4-C5-C6	110.8
C4-C5-C12	117.3
C6-C5-C12	104.5
C5-C6-N7	107.4
C6-N7-C8	102.8
N7-C8-B9	111.7
N7-C8-C12	105.5
B9-C8-C12	121.1
C8-B9-O10	120.4

N#C[C@H]1C[C@H]2CN[C@@H](B(O)O)[C@@H]2CCN1:

bond	length (Å)
N1#C2	1.158
C2-C3	1.484
C3-C4	1.545
C4-C5	1.523
C5-C6	1.547
C6-N7	1.479
N7-C8	1.480
C8-B9	1.579
B9-O10	1.363
B9-O11	1.360
C8-C12	1.530
C12-C13	1.517
C13-C14	1.523
C14-N15	1.466
N15-C3	1.453
C12-C5	1.537

angle	value (degrees)
N1-C2-C3	177.8
C2-C3-C4	108.9
C2-C3-N15	112.4
C4-C3-N15	113.8
C3-C4-C5	113.9
C4-C5-C6	113.3
C4-C5-C12	113.5
C6-C5-C12	103.6
C5-C6-N7	107.5
C6-N7-C8	105.8
N7-C8-B9	110.4
N7-C8-C12	104.6
B9-C8-C12	120.3
C8-B9-O10	120.0

O=C(OCBr)c1cccc(C2CC2)c1:

bond	length (Å)
O1=C2	1.201
C2-O3	1.365
O3-C4	1.397
C4-Br5	1.945
C2-C6	1.481
C6:C7	1.395
C7:C8	1.387
C8:C9	1.392
C9:C10	1.395
C10-C11	1.491
C11-C12	1.502
C12-C13	1.505
C10:C14	1.394
C14:C6	1.394
C13-C11	1.503

angle	value (degrees)
O1-C2-O3	122.7
O1-C2-C6	125.3
O3-C2-C6	112.0
C2-O3-C4	115.3
O3-C4-Br5	111.2
C2-C6-C7	117.6
C2-C6-C14	122.0
C7-C6-C14	120.4
C6-C7-C8	119.5
C7-C8-C9	120.0
C8-C9-C10	121.0
C9-C10-C11	121.0
C9-C10-C14	118.7
C11-C10-C14	120.3